# Effects of one substituent (calculated, isolated molecules, 298.15 K, machine-learned potential, ±2 kJ/mol)

## Bond dissociation enthalpy

substituent,molecule,product,bond dissociation enthalpy (kJ/mol)
allyl,C=CCC(CO)CC(=C)C,C=CCC(C[O])CC(=C)C + [H],437.1
2-hydroxyethyl,C=C(C)CC(CO)CCO,C=C(C)CC(C[O])CCO + [H],439.2
cyclopropyl,C=C(C)CC(CO)C1CC1,C=C(C)CC(C[O])C1CC1 + [H],439.4
cyclobutyl,C=C(C)CC(CO)C1CCC1,C=C(C)CC(C[O])C1CCC1 + [H],441.2
4-(trifluoromethyl)phenyl,C=C(C)CC(CO)c1ccc(C(F)(F)F)cc1,C=C(C)CC(C[O])c1ccc(C(F)(F)F)cc1 + [H],443.0

## Hydration of the carbonyl group with O

substituent,molecule,product,reaction enthalpy (kJ/mol)
ethynyl,C#Cc1cccc(C(=O)COC)c1,C#Cc1cccc(C(O)(O)COC)c1,-29.6
methoxycarbonyl,COCC(=O)c1cccc(C(=O)OC)c1,COCC(O)(O)c1cccc(C(=O)OC)c1,-28.7
isopropyl,COCC(=O)c1cccc(C(C)C)c1,COCC(O)(O)c1cccc(C(C)C)c1,-27.4
methoxy,COCC(=O)c1cccc(OC)c1,COCC(O)(O)c1cccc(OC)c1,-27.3
phenyl,COCC(=O)c1cccc(-c2ccccc2)c1,COCC(O)(O)c1cccc(-c2ccccc2)c1,-27.0

## Imine formation with methylamine with CN

substituent,molecule,product,reaction enthalpy (kJ/mol)
cyano,N#CCC(=O)C(F)(F)F,CN=C(CC#N)C(F)(F)F + O,-26.0
phenoxy,O=C(COc1ccccc1)C(F)(F)F,CN=C(COc1ccccc1)C(F)(F)F + O,-22.9
H,CC(=O)C(F)(F)F,CN=C(C)C(F)(F)F + O,-17.3
dimethylphosphino,CP(C)CC(=O)C(F)(F)F,CN=C(CP(C)C)C(F)(F)F + O,-15.9
cyclopropyl,O=C(CC1CC1)C(F)(F)F,CN=C(CC1CC1)C(F)(F)F + O,-15.5